Reaction enthalpies from bond strengths, calculated (gas phase, 298.15 K, bond dissociation enthalpies in kJ/mol, from a machine-learned potential, ±2 kJ/mol)

CC(C)c1ccn[nH]1 + OO -> CO + CC(O)c1ccn[nH]1: ΔH -203 kJ/mol
  broken: C-C in CC(C)c1ccn[nH]1 320, O-O in OO 210
  formed: C-O in CO 384, C-O in CC(O)c1ccn[nH]1 349

CCc1cc(C(=O)O)n[nH]1 + Br -> CCc1cc(Br)n[nH]1 + O=CO: ΔH 62 kJ/mol
  broken: C-C in CCc1cc(C(=O)O)n[nH]1 464, Br-H in Br 365
  formed: C-Br in CCc1cc(Br)n[nH]1 355, C-H in O=CO 412

CCc1cc(C(=O)OC)n[nH]1 + S -> CCc1cc(S)n[nH]1 + COC=O: ΔH 42 kJ/mol
  broken: C-C in CCc1cc(C(=O)OC)n[nH]1 463, S-H in S 380
  formed: C-S in CCc1cc(S)n[nH]1 385, C-H in COC=O 416